Effects of one substituent, calculated (isolated molecules, 298.15 K, from a machine-learned potential, ±1.9 kJ/mol)

**Bond dissociation enthalpy**

{"substituent": "acetyl", "molecule": "CC(=O)CCCS", "product": "CC(=O)[CH]CCS + [H]", "bond_dissociation_enthalpy_kj_per_mol": 389}
{"substituent": "cyano", "molecule": "N#CCCCS", "product": "N#C[CH]CCS + [H]", "bond_dissociation_enthalpy_kj_per_mol": 392}
{"substituent": "mercapto", "molecule": "SCCCS", "product": "S[CH]CCS + [H]", "bond_dissociation_enthalpy_kj_per_mol": 393}
{"substituent": "carbamoyl", "molecule": "NC(=O)CCCS", "product": "NC(=O)[CH]CCS + [H]", "bond_dissociation_enthalpy_kj_per_mol": 396}
{"substituent": "methoxycarbonyl", "molecule": "COC(=O)CCCS", "product": "COC(=O)[CH]CCS + [H]", "bond_dissociation_enthalpy_kj_per_mol": 397}
{"substituent": "hydroxy", "molecule": "OCCCS", "product": "O[CH]CCS + [H]", "bond_dissociation_enthalpy_kj_per_mol": 397}
{"substituent": "nitro", "molecule": "O=[N+]([O-])CCCS", "product": "O=[N+]([O-])[CH]CCS + [H]", "bond_dissociation_enthalpy_kj_per_mol": 408}
{"substituent": "sulfooxy", "molecule": "O=S(=O)(O)OCCCS", "product": "O=S(=O)(O)O[CH]CCS + [H]", "bond_dissociation_enthalpy_kj_per_mol": 412}
{"substituent": "methyl", "molecule": "CCCCS", "product": "C[CH]CCS + [H]", "bond_dissociation_enthalpy_kj_per_mol": 413}
{"substituent": "aminomethyl", "molecule": "NCCCCS", "product": "NC[CH]CCS + [H]", "bond_dissociation_enthalpy_kj_per_mol": 414}
{"substituent": "tert-butyl", "molecule": "CC(C)(C)CCCS", "product": "CC(C)(C)[CH]CCS + [H]", "bond_dissociation_enthalpy_kj_per_mol": 415}
{"substituent": "fluoro", "molecule": "FCCCS", "product": "F[CH]CCS + [H]", "bond_dissociation_enthalpy_kj_per_mol": 418}

{"substituent": "cyano", "molecule": "COOCC(O)CC#N", "product": "COOC[CH]O + [CH2]C#N", "bond_dissociation_enthalpy_kj_per_mol": 335}
{"substituent": "methoxy", "molecule": "COCC(O)COOC", "product": "[CH2]OC + COOC[CH]O", "bond_dissociation_enthalpy_kj_per_mol": 348}
{"substituent": "carboxy", "molecule": "COOCC(O)CC(=O)O", "product": "COOC[CH]O + [CH2]C(=O)O", "bond_dissociation_enthalpy_kj_per_mol": 351}
{"substituent": "hydroxy", "molecule": "COOCC(O)CO", "product": "COOC[CH]O + [CH2]O", "bond_dissociation_enthalpy_kj_per_mol": 357}
{"substituent": "methyl", "molecule": "CCC(O)COOC", "product": "[CH2]C + COOC[CH]O", "bond_dissociation_enthalpy_kj_per_mol": 360}
{"substituent": "bromo", "molecule": "COOCC(O)CBr", "product": "COOC[CH]O + [CH2]Br", "bond_dissociation_enthalpy_kj_per_mol": 362}
{"substituent": "H", "molecule": "COOCC(C)O", "product": "COOC[CH]O + [CH3]", "bond_dissociation_enthalpy_kj_per_mol": 365}
{"substituent": "hydroxymethyl", "molecule": "COOCC(O)CCO", "product": "COOC[CH]O + [CH2]CO", "bond_dissociation_enthalpy_kj_per_mol": 368}

**Deprotonation enthalpy**

{"substituent": "methylsulfinyl", "molecule": "CS(=O)COC(=S)CC(=O)O", "product": "CS(=O)COC(=S)[CH-]C(=O)O", "deprotonation_enthalpy_kj_per_mol": 1357}
{"substituent": "trifluoromethyl", "molecule": "O=C(O)CC(=S)OCC(F)(F)F", "product": "O=C(O)[CH-]C(=S)OCC(F)(F)F", "deprotonation_enthalpy_kj_per_mol": 1373}
{"substituent": "dihydroxyboryl", "molecule": "O=C(O)CC(=S)OCB(O)O", "product": "O=C(O)[CH-]C(=S)OCB(O)O", "deprotonation_enthalpy_kj_per_mol": 1373}
{"substituent": "4-chlorophenyl", "molecule": "O=C(O)CC(=S)OCc1ccc(Cl)cc1", "product": "O=C(O)[CH-]C(=S)OCc1ccc(Cl)cc1", "deprotonation_enthalpy_kj_per_mol": 1375}
{"substituent": "aminomethyl", "molecule": "NCCOC(=S)CC(=O)O", "product": "NCCOC(=S)[CH-]C(=O)O", "deprotonation_enthalpy_kj_per_mol": 1394}
{"substituent": "H", "molecule": "COC(=S)CC(=O)O", "product": "COC(=S)[CH-]C(=O)O", "deprotonation_enthalpy_kj_per_mol": 1406}